Geometry (calculated, isolated molecules, Å, at the energy minimum):

18
C5H10BrNS
C 0.764 1.128 -0.206
C 0.904 0.132 0.933
H 0.358 0.516 1.808
C -0.692 1.207 -0.653
H 1.393 0.791 -1.033
C -1.220 -0.180 -1.011
C -1.001 -1.114 0.158
H -0.681 -0.579 -1.871
S 2.599 -0.040 1.535
H 3.082 -0.540 0.391
H -1.297 1.629 0.155
H -2.280 -0.146 -1.258
H 0.562 -1.856 1.229
Br -1.586 -2.919 -0.291
H 1.129 2.101 0.120
H -1.642 -0.836 1.001
H -0.793 1.876 -1.507
N 0.403 -1.171 0.500
SMILES: S[C@H]1CCC[C@@H](Br)N1